**Reaction enthalpies from bond strengths (computed, isolated molecules, 298.15 K, bond dissociation enthalpies in kcal/mol, machine-learned potential, ±0.5 kcal/mol)**

N#CCC1C=N1 + hydrogen peroxide, OO → OC1C=N1 + N#CCO
Broken: C-C in N#CCC1C=N1 86.5, O-O in hydrogen peroxide, OO 50.1
Formed: C-O in OC1C=N1 103.1, C-O in N#CCO 83.3
ΔH = 136.6 - 186.4 = -49.8 kcal/mol